**Computed bond strengths (isolated molecules, 298.15 K, some bonds left out, machine-learned potential, ±0.5 kcal/mol)**

CN=C(C)S(C)=O

bond: radicals formed, bond dissociation enthalpy (kcal/mol)
C-S: C[C]=NC + C[S]=O, 48.8
C-S: CN=C(C)[S]=O + [CH3], 51.0
C-H: [CH2]N=C(C)S(C)=O + [H], 86.6
C-C: CN=[C]S(C)=O + [CH3], 88.0
C-H: [CH2]C(=NC)S(C)=O + [H], 90.5
C-H: [CH2]S(=O)C(C)=NC + [H], 100.8

C=CCC=CCN=[N+]=[N-]

C-N: [CH2]C=CCC=C + [N]=[N+]=[N-], 58.1
C-H: C=C[CH]C=CCN=[N+]=[N-] + [H], 77.1
C-H: C=CCC=C[CH]N=[N+]=[N-] + [H], 80.6
C-C: [CH]=C + [CH2]C=CCN=[N+]=[N-], 86.4
C-C: [CH2]C=C + [CH]=CCN=[N+]=[N-], 87.2
C-C: [CH]=CCC=C + [CH2]N=[N+]=[N-], 93.4
C-H: C=[C]CC=CCN=[N+]=[N-] + [H], 108.0
C-H: C=CC[C]=CCN=[N+]=[N-] + [H], 108.8
C-H: C=CCC=[C]CN=[N+]=[N-] + [H], 110.3
C-H: [CH]=CCC=CCN=[N+]=[N-] + [H], 111.6